Conformers (computed, gas phase, atoms numbered as in the SMILES, hydrogens last, from a machine-learned potential, ±0.4 kJ/mol):

C=C[C@@H](O/C=C\[N+](=O)[O-])C(F)(F)F:

| conformer | shape | relative energy (kJ/mol) |
| --- | --- | --- |
| 1 | C1-C2-C3-O4 -1°; C2-C3-O4-C5 -151°; C3-O4-C5-C6 180°; C5-C6-N7-O8 173°; C2-C3-C10-F11 -60° | 0.0 |
| 2 | C1-C2-C3-O4 129°; C2-C3-O4-C5 -51°; C3-O4-C5-C6 -25°; C5-C6-N7-O8 151°; C2-C3-C10-F11 63° | 3.0 |
| 3 | C1-C2-C3-O4 132°; C2-C3-O4-C5 -152°; C3-O4-C5-C6 -176°; C5-C6-N7-O8 178°; C2-C3-C10-F11 -175° | 3.1 |
| 4 | C1-C2-C3-O4 124°; C2-C3-O4-C5 -71°; C3-O4-C5-C6 178°; C5-C6-N7-O8 179°; C2-C3-C10-F11 -58° | 3.6 |

C=C[C@@H](O/C=C/[N+](=O)[O-])C(F)F:

| conformer | shape | relative energy (kJ/mol) |
| --- | --- | --- |
| 1 | C1-C2-C3-O4 1°; C2-C3-O4-C5 -149°; C3-O4-C5-C6 -173°; C5-C6-N7-O8 1°; C2-C3-C10-F11 176° | 0.0 |
| 2 | C1-C2-C3-O4 -4°; C2-C3-O4-C5 -81°; C3-O4-C5-C6 6°; C5-C6-N7-O8 0°; C2-C3-C10-F11 -55° | 0.7 |
| 3 | C1-C2-C3-O4 122°; C2-C3-O4-C5 -66°; C3-O4-C5-C6 178°; C5-C6-N7-O8 179°; C2-C3-C10-F11 -51° | 0.7 |
| 4 | C1-C2-C3-O4 121°; C2-C3-O4-C5 -71°; C3-O4-C5-C6 -180°; C5-C6-N7-O8 0°; C2-C3-C10-F11 176° | 1.6 |
| 5 | C1-C2-C3-O4 2°; C2-C3-O4-C5 -144°; C3-O4-C5-C6 -7°; C5-C6-N7-O8 0°; C2-C3-C10-F11 59° | 2.3 |

C=C[C@@H](O/C=C\[N+](=O)[O-])C(F)F:

| conformer | shape | relative energy (kJ/mol) |
| --- | --- | --- |
| 1 | C1-C2-C3-O4 -3°; C2-C3-O4-C5 -150°; C3-O4-C5-C6 180°; C5-C6-N7-O8 179°; C2-C3-C10-F11 60° | 0.0 |
| 2 | C1-C2-C3-O4 132°; C2-C3-O4-C5 -149°; C3-O4-C5-C6 -175°; C5-C6-N7-O8 3°; C2-C3-C10-F11 64° | 5.7 |
| 3 | C1-C2-C3-O4 -6°; C2-C3-O4-C5 -78°; C3-O4-C5-C6 175°; C5-C6-N7-O8 -2°; C2-C3-C10-F11 65° | 7.8 |
| 4 | C1-C2-C3-O4 -1°; C2-C3-O4-C5 -154°; C3-O4-C5-C6 179°; C5-C6-N7-O8 -7°; C2-C3-C10-F11 175° | 9.5 |

C=C[C@@H](O/C=C/[N+](=O)[O-])c1ccc(F)cc1:

| conformer | shape | relative energy (kJ/mol) |
| --- | --- | --- |
| 1 | C1-C2-C3-O4 -131°; C2-C3-O4-C5 -164°; C3-O4-C5-C6 -2°; C5-C6-N7-O8 -179°; C2-C3-C10-C11 98° | 0.0 |
| 2 | C1-C2-C3-O4 0°; C2-C3-O4-C5 -166°; C3-O4-C5-C6 -1°; C5-C6-N7-O8 0°; C2-C3-C10-C11 106° | 1.5 |
| 3 | C1-C2-C3-O4 130°; C2-C3-O4-C5 -76°; C3-O4-C5-C6 0°; C5-C6-N7-O8 178°; C2-C3-C10-C11 91° | 3.9 |
| 4 | C1-C2-C3-O4 -133°; C2-C3-O4-C5 -168°; C3-O4-C5-C6 -173°; C5-C6-N7-O8 3°; C2-C3-C10-C11 105° | 4.2 |
| 5 | C1-C2-C3-O4 122°; C2-C3-O4-C5 -174°; C3-O4-C5-C6 -176°; C5-C6-N7-O8 1°; C2-C3-C10-C11 101° | 5.9 |

C=C[C@@H](O/C=C\[N+](=O)[O-])c1ccc(F)cc1:

| conformer | shape | relative energy (kJ/mol) |
| --- | --- | --- |
| 1 | C1-C2-C3-O4 -2°; C2-C3-O4-C5 -174°; C3-O4-C5-C6 -180°; C5-C6-N7-O8 1°; C2-C3-C10-C11 -65° | 0.0 |
| 2 | C1-C2-C3-O4 121°; C2-C3-O4-C5 -67°; C3-O4-C5-C6 -180°; C5-C6-N7-O8 180°; C2-C3-C10-C11 67° | 0.3 |
| 3 | C1-C2-C3-O4 123°; C2-C3-O4-C5 -167°; C3-O4-C5-C6 -162°; C5-C6-N7-O8 8°; C2-C3-C10-C11 -85° | 3.0 |

C=C[C@@H](O/C=C/[SiH3])B(O)O:

| conformer | shape | relative energy (kJ/mol) |
| --- | --- | --- |
| 1 | C1-C2-C3-O4 -5°; C2-C3-O4-C5 -76°; C3-O4-C5-C6 179°; C2-C3-B8-O9 58°; C3-B8-O9-H20 -180° | 0.0 |
| 2 | C1-C2-C3-O4 137°; C2-C3-O4-C5 -169°; C3-O4-C5-C6 -1°; C2-C3-B8-O9 -89°; C3-B8-O9-H20 -6° | 5.6 |
| 3 | C1-C2-C3-O4 140°; C2-C3-O4-C5 -159°; C3-O4-C5-C6 -2°; C2-C3-B8-O9 38°; C3-B8-O9-H20 -7° | 13.5 |
| 4 | C1-C2-C3-O4 134°; C2-C3-O4-C5 -153°; C3-O4-C5-C6 -171°; C2-C3-B8-O9 72°; C3-B8-O9-H20 -179° | 14.7 |
| 5 | C1-C2-C3-O4 -5°; C2-C3-O4-C5 -165°; C3-O4-C5-C6 177°; C2-C3-B8-O9 74°; C3-B8-O9-H20 3° | 22.9 |